## Bond lengths and angles of C1C[C@]23NCSCC[C@@H]2CC[C@H]3N1, calculated (isolated molecules, atoms numbered as in the SMILES, hydrogens last)

bond	length (Å)
C1-C2	1.577
C2-C3	1.536
C3-N4	1.477
N4-C5	1.457
C5-S6	1.837
S6-C7	1.818
C7-C8	1.529
C8-C9	1.519
C9-C10	1.547
C10-C11	1.546
C11-C12	1.510
C12-N13	1.451
N13-C1	1.496
C9-C3	1.547
C12-C3	1.535

angle	value (degrees)
C2-C1-N13	108.7
C1-C2-C3	100.9
C2-C3-N4	108.5
C2-C3-C9	128.6
C2-C3-C12	96.6
N4-C3-C9	107.4
N4-C3-C12	112.4
C9-C3-C12	102.3
C3-N4-C5	114.7
N4-C5-S6	119.3
C5-S6-C7	102.2
S6-C7-C8	116.7
C7-C8-C9	110.0
C8-C9-C10	119.7